# Bond dissociation enthalpies (computed, gas phase, 298.15 K, from a machine-learned potential, ±2 kJ/mol)

## C#CCC(CO)CC(F)(F)F

bond,radicals formed,bond dissociation enthalpy (kJ/mol)
C-C,C#C[CH2] + OC[CH]CC(F)(F)F,327.0
C-C,C#CC[CH]CC(F)(F)F + [CH2]O,361.6
C-H,C#C[CH]C(CO)CC(F)(F)F + hydrogen atom ([H]),375.3
C-C,C#CC[CH]CO + [CH2]C(F)(F)F,387.5
C-O,C#CCC([CH2])CC(F)(F)F + hydroxyl radical ([OH]),397.6
C-H,C#CCC([CH]O)CC(F)(F)F + hydrogen atom ([H]),398.4
C-H,C#CC[C](CO)CC(F)(F)F + hydrogen atom ([H]),413.6
C-C,C#CCC([CH2])CO + F[C](F)F,422.5
C-H,C#CCC([CH]C(F)(F)F)CO + hydrogen atom ([H]),425.4
O-H,C#CCC(C[O])CC(F)(F)F + hydrogen atom ([H]),439.4
C-C,[C]#C + [CH2]C(CO)CC(F)(F)F,525.8
C-F,C#CCC(CO)C[C](F)F + fluorine atom ([F]),531.3
C-H,[C]#CCC(CO)CC(F)(F)F + hydrogen atom ([H]),558.0

## C#CCC(CO)CCC(=O)O

bond,radicals formed,bond dissociation enthalpy (kJ/mol)
C-C,C#C[CH2] + O=C(O)CC[CH]CO,328.9
C-C,C#CCC([CH2])CO + [CH2]C(=O)O,367.0
C-C,C#CC[CH]CCC(=O)O + [CH2]O,369.0
C-H,C#C[CH]C(CO)CCC(=O)O + hydrogen atom ([H]),369.6
C-C,C#CC[CH]CO + [CH2]CC(=O)O,381.9
C-H,C#CCC([CH]O)CCC(=O)O + hydrogen atom ([H]),394.4
C-C,C#CCC(C[CH2])CO + O=[C]O,395.3
C-H,C#CCC(CO)C[CH]C(=O)O + hydrogen atom ([H]),397.8
C-O,C#CCC([CH2])CCC(=O)O + hydroxyl radical ([OH]),403.8
C-H,C#CC[C](CO)CCC(=O)O + hydrogen atom ([H]),406.5
C-H,C#CCC([CH]CC(=O)O)CO + hydrogen atom ([H]),417.0
O-H,C#CCC(C[O])CCC(=O)O + hydrogen atom ([H]),443.4
O-H,C#CCC(CO)CCC([O])=O + hydrogen atom ([H]),463.2
C-O,C#CCC(CO)CC[C]=O + hydroxyl radical ([OH]),463.5
C-C,[C]#C + [CH2]C(CO)CCC(=O)O,522.4
C-H,[C]#CCC(CO)CCC(=O)O + hydrogen atom ([H]),557.7